A distorted molecule: calculated positions (Å) and forces (meV/Å, ±9); atoms in the order of the SMILES, hydrogens last

CCN1CCCO1:

Energy above the relaxed shape: 464 meV

atom,x (Å),y (Å),z (Å),Fx (meV/Å),Fy (meV/Å),Fz (meV/Å)
C1,-0.571,-0.640,-2.432,-1304,2099,-1307
C2,-0.395,0.529,-1.468,2993,-2766,1666
N3,-0.384,-0.030,-0.054,-856,1090,-1127
C4,-0.194,1.024,0.963,-507,534,-1054
C5,0.361,0.222,2.129,-820,1404,1056
C6,0.821,-1.044,1.439,2797,-406,2239
O7,0.819,-0.801,0.109,149,603,-2408
H8,-1.543,-1.114,-2.301,127,-63,164
H9,0.205,-1.345,-2.372,939,-795,191
H10,-0.581,-0.183,-3.458,100,-620,685
H11,0.606,1.025,-1.637,-1008,-188,66
H12,-1.184,1.194,-1.487,-1545,1474,-182
H13,-1.164,1.554,1.117,678,-588,104
H14,0.523,1.780,0.580,-91,-311,280
H15,1.131,0.853,2.618,-242,-826,-126
H16,-0.452,0.020,2.851,578,38,-239
H17,1.896,-1.286,1.725,-1301,85,-340
H18,0.203,-1.874,1.680,-684,-765,332